**Electron affinities of radicals (computed, gas phase, 298.15 K, machine-learned potential, ±1.9 kJ/mol)**

| radical | anion | electron affinity (kJ/mol) |
| --- | --- | --- |
| [O]B(O)CC(O)(O)S | [O-]B(O)CC(O)(O)S | 365 |
| OB(O)CC(O)(O)[S] | OB(O)CC(O)(O)[S-] | 312 |
| [O]C(O)(CC1CC1)C1CC1 | [O-]C(O)(CC1CC1)C1CC1 | 255 |
| [O]C(O)(CC1CC1)c1ccc(C(F)(F)F)cc1 | [O-]C(O)(CC1CC1)c1ccc(C(F)(F)F)cc1 | 301 |
| [O]C(O)(CCc1ccccc1)c1ccncc1 | [O-]C(O)(CCc1ccccc1)c1ccncc1 | 304 |
| [O]C(O)(CCl)C(F)F | [O-]C(O)(CCl)C(F)F | 332 |
| [O]C(O)(CCl)Cc1ccc(F)cc1 | [O-]C(O)(CCl)Cc1ccc(F)cc1 | 314 |
| [O]C(O)(CF)CC1CC1 | [O-]C(O)(CF)CC1CC1 | 273 |
| [O]C(O)(CF)CS | [O-]C(O)(CF)CS | 295 |
| OC(O)(CF)C[S] | OC(O)(CF)C[S-] | 280 |
| [O]C(O)(F)CC1CO1 | [O-]C(O)(F)CC1CO1 | 347 |